## Bonds broken and formed, calculated (isolated molecules, 298.15 K, bond dissociation enthalpies in kcal/mol, machine-learned potential, ±0.5 kcal/mol)

CC(F)CCC#N + hydrogen bromide, Br -> bromomethane, CBr + N#CCCCF: ΔH 10.1 kcal/mol
  broken: C-C in CC(F)CCC#N 93.4, Br-H in hydrogen bromide, Br 87.2
  formed: C-Br in bromomethane, CBr 70.2, C-H in N#CCCCF 100.3

CC(F)CCC=O + hydrogen peroxide, OO -> formic acid, O=CO + CC(F)CCO: ΔH -69.4 kcal/mol
  broken: C-C in CC(F)CCC=O 84.6, O-O in hydrogen peroxide, OO 50.1
  formed: C-O in formic acid, O=CO 109.2, C-O in CC(F)CCO 94.9